## Conformers, computed (isolated molecules, atoms numbered as in the SMILES, hydrogens last, ±0.1 kcal/mol)

### O=C(O)c1cc[nH]c1C[C@H](S)[C@@H]1CCC[C@H]1NCc1ncn[nH]1

conformer: shape | ΔE (kcal/mol)
- 1: O1-C2-O3-H24 0°; O1-C2-C4-C5 5°; N7-C8-C9-C10 -60°; C8-C9-C10-S11 77°; C9-C10-S11-H31 55° | 0.00
- 2: O1-C2-O3-H24 -1°; O1-C2-C4-C5 -5°; N7-C8-C9-C10 -88°; C8-C9-C10-S11 -174°; C9-C10-S11-H31 -43°; hydrogen bond N7-H···N17 2.07 Å | 1.42
- 3: O1-C2-O3-H24 0°; O1-C2-C4-C5 4°; N7-C8-C9-C10 -59°; C8-C9-C10-S11 76°; C9-C10-S11-H31 54° | 3.20
- 4: O1-C2-O3-H24 -1°; O1-C2-C4-C5 2°; N7-C8-C9-C10 -107°; C8-C9-C10-S11 179°; C9-C10-S11-H31 47° | 3.76
- 5: O1-C2-O3-H24 0°; O1-C2-C4-C5 -177°; N7-C8-C9-C10 66°; C8-C9-C10-S11 -82°; C9-C10-S11-H31 146° | 5.00

### O=C(O)c1cc[nH]c1C[C@H](S)[C@@H]1CCC[C@@H]1NCc1ncn[nH]1

- 1: O1-C2-O3-H24 0°; O1-C2-C4-C5 -176°; N7-C8-C9-C10 -60°; C8-C9-C10-S11 -67°; C9-C10-S11-H31 47°; hydrogen bond N7-H···N20 2.02 Å | 0.00
- 2: O1-C2-O3-H24 0°; O1-C2-C4-C5 178°; N7-C8-C9-C10 -112°; C8-C9-C10-S11 -174°; C9-C10-S11-H31 -73° | 0.54
- 3: O1-C2-O3-H24 0°; O1-C2-C4-C5 -172°; N7-C8-C9-C10 75°; C8-C9-C10-S11 -173°; C9-C10-S11-H31 -2° | 1.79
- 4: O1-C2-O3-H24 2°; O1-C2-C4-C5 3°; N7-C8-C9-C10 62°; C8-C9-C10-S11 -74°; C9-C10-S11-H31 -67° | 2.42
- 5: O1-C2-O3-H24 0°; O1-C2-C4-C5 -175°; N7-C8-C9-C10 88°; C8-C9-C10-S11 -68°; C9-C10-S11-H31 -76° | 2.67

### CO[C@H]1[C@H]2CS[C@](NC(C)=O)(C(C)C)[C@H]2CC[C@@]1(N)C#N

- 1: C1-O2-C3-C4 70°; S6-C7-N8-C9 -178°; C7-N8-C9-C10 178°; S6-C7-C12-C13 -68°; C17-C18-N19-H45 64°; O2 on C3 equatorial; C5 on C4 axial; C7 on C15 equatorial; N19 on C18 equatorial; C20 on C18 axial | 0.00
- 2: C1-O2-C3-C4 69°; S6-C7-N8-C9 39°; C7-N8-C9-C10 -165°; S6-C7-C12-C13 -68°; C17-C18-N19-H45 65°; O2 on C3 equatorial; C5 on C4 axial; C7 on C15 equatorial; N19 on C18 equatorial; C20 on C18 axial | 5.54
- 3: C1-O2-C3-C4 143°; S6-C7-N8-C9 163°; C7-N8-C9-C10 179°; S6-C7-C12-C13 65°; C17-C18-N19-H45 -52°; O2 on C3 equatorial; C5 on C4 axial; C7 on C15 equatorial; N19 on C18 equatorial; C20 on C18 axial | 6.77
- 4: C1-O2-C3-C4 69°; S6-C7-N8-C9 43°; C7-N8-C9-C10 -17°; S6-C7-C12-C13 -67°; C17-C18-N19-H45 65°; O2 on C3 equatorial; C5 on C4 axial; C7 on C15 equatorial; N19 on C18 equatorial; C20 on C18 axial | 7.86
- 5: C1-O2-C3-C4 135°; S6-C7-N8-C9 -64°; C7-N8-C9-C10 165°; S6-C7-C12-C13 163°; C17-C18-N19-H45 -55°; hydrogen bond N8-H···O2 1.92 Å | 8.27